Computed positions (Å), a relaxed molecule. Atoms in no particular order

{"atoms": ["H", "S", "C", "C", "C", "H", "C", "H", "C", "C", "H", "H", "C", "H", "H", "C", "C", "O", "C", "C", "H", "H", "H", "N", "O", "H", "H", "C", "C", "C", "H"],
 "positions": [[-2.186, 4.059, 4.497], [-1.734, 1.913, 0.511], [0.54, 0.296, 2.596], [2.152, -3.167, -4.753], [-1.301, 3.331, 2.744], [-1.884, -1.56, -3.285], [1.949, -1.627, -2.856], [1.652, -0.309, -1.21], [-0.04, -2.349, -4.025], [-1.751, 3.212, 3.99], [-1.692, 2.274, 4.521], [1.419, -1.45, 3.417], [-1.081, -0.018, -1.277], [-0.334, -1.555, 3.131], [0.262, -0.624, 4.498], [0.478, -0.915, 3.473], [-0.644, 0.938, -0.446], [1.431, 0.567, 1.834], [-0.221, -0.815, -2.153], [1.172, -0.861, -2.006], [3.022, -1.66, -2.734], [-2.144, -0.225, -1.328], [-1.371, 4.272, 2.215], [2.804, -3.81, -5.462], [-0.566, 1.058, 2.768], [0.309, 2.498, 1.592], [-0.504, -2.93, -4.809], [1.346, -2.372, -3.875], [-0.81, -1.578, -3.167], [-0.681, 2.224, 1.956], [0.405, 1.185, -0.354]]}

Bonds of each atom but hydrogen, with their lengths:
S2: C17 1.748, C30 1.815
C3: C16 1.496, O18 1.203, O25 1.354
C4: N24 1.158, C28 1.433
C5: C10 1.330, H23 1.082, C30 1.494
C7: C20 1.383, H21 1.080, C28 1.399
C9: H27 1.081, C28 1.394, C29 1.387
C10: H1 1.079, C5 1.330, H11 1.079
C13: C17 1.340, C19 1.464, H22 1.084
C16: C3 1.496, H12 1.084, H14 1.089, H15 1.087
C17: S2 1.748, C13 1.340, H31 1.082
O18: C3 1.203
C19: C13 1.464, C20 1.401, C29 1.399
C20: C7 1.383, H8 1.081, C19 1.401
N24: C4 1.158
O25: C3 1.354, C30 1.426
C28: C4 1.433, C7 1.399, C9 1.394
C29: H6 1.081, C9 1.387, C19 1.399
C30: S2 1.815, C5 1.494, O25 1.426, H26 1.090

Double bonds: C3=O18, C5=C10, C13=C17
Triple bond: C4#N24
Aromatic bonds: C7:C20, C7:C28, C9:C28, C9:C29, C19:C20, C19:C29

SMILES: C=C[C@@H](OC(C)=O)S/C=C/c1ccc(C#N)cc1

Atoms in the order of the SMILES: C10, C5, C30, O25, C3, C16, O18, S2, C17, C13, C19, C20, C7, C28, C4, N24, C9, C29